## Tautomers, calculated (gas phase, 298.15 K, machine-learned potential, ±0.018 eV)

| tautomer A | tautomer B | ΔH (A to B) (eV) | ΔG (A to B) (eV) |
| --- | --- | --- | --- |
| C=C(O)CC1CCCC1 | (2-oxopropyl)cyclopentane, CC(=O)CC1CCCC1 | -0.506 | -0.536 |
| CC(O)=CC1CCCC1 | (2-oxopropyl)cyclopentane, CC(=O)CC1CCCC1 | -0.457 | -0.475 |
| CC1CCC(=C(O)O)C1 | CC1CCC(C(=O)O)C1 | -1.053 | -1.026 |
| CC1CCC(=CO)C1 | CC1CCC(C=O)C1 | -0.298 | -0.298 |
| CC1CCC(=[N+]([O-])O)C1 | CC1CCC([N+](=O)[O-])C1 | -0.417 | -0.412 |
| COC(O)=C1CCCC1 | methoxycarbonylcyclopentane, COC(=O)C1CCCC1 | -1.156 | -1.133 |
| NC(O)=C1CCC(N)C1 | NC(=O)C1CCC(N)C1 | -1.064 | -1.015 |
| N=C(O)C1CCC(N)C1 | NC(=O)C1CCC(N)C1 | -0.578 | -0.579 |